Tautomers (calculated, gas phase, 298.15 K, ±0.3 to 0.7 kcal/mol):

tautomer A	tautomer B	ΔH (A to B) (kcal/mol)	ΔG (A to B) (kcal/mol)	B at equilibrium (%)
CC(C)CC(O)=CC(O)=C1CO1	CC(C)CC(=O)C=C(O)C1CO1	-29.3	-28.4	>99
CC(C)C=C(O)C=C(O)C1CO1	CC(C)CC(=O)C=C(O)C1CO1	-16.5	-16.3	>99
CC(C)C=C(O)CC(O)=C1CO1	CC(C)CC(=O)C=C(O)C1CO1	-33.9	-32.9	>99
CC(C)CC(=O)CC(=O)C1CO1	CC(C)CC(=O)C=C(O)C1CO1	-2.9	-2.6	99
CCN=C(O)c1cccc(SC)c1	CCNC(=O)c1cccc(SC)c1	-13.8	-13.9	>99
OCNC(O)=NBr	O=C(NBr)NCO	-8.6	-8.6	>99
OCN=C(O)NBr	O=C(NBr)NCO	-17.7	-18.1	>99
N#CC=C(O)C(=O)CC(=O)O	N#CCC(=O)C(=O)CC(=O)O	-1.6	-2.3	98
N#CCC(=O)C(O)=CC(=O)O	N#CCC(=O)C(=O)CC(=O)O	2.8	1.7	6
N#CC=C(O)C(O)=CC(=O)O	N#CCC(=O)C(=O)CC(=O)O	0.0	-2.0	97
N#CC=C(O)C(=O)C=C(O)O	N#CCC(=O)C(=O)CC(=O)O	-4.4	-6.2	>99
CCc1cccc(C(O)=NCC(C)C)c1	CCc1cccc(C(=O)NCC(C)C)c1	-13.5	-13.5	>99
FC(F)(F)c1c[nH]c(=S)[nH]1	FC(F)(F)c1c[nH]c(S)n1	3.1	2.3	2
FC(F)(F)c1cnc(S)[nH]1	FC(F)(F)c1c[nH]c(S)n1	-2.5	-2.5	99
N=C(O)c1ccc2cccc([N+](=O)[O-])c2c1	NC(=O)c1ccc2cccc([N+](=O)[O-])c2c1	-12.2	-12.5	>99
NCNC(O)=CC(N)=O	NCNC(=O)CC(N)=O	-10.6	-10.9	>99
NCNC(=O)C=C(N)O	NCNC(=O)CC(N)=O	-8.0	-8.7	>99
N=C(O)CC(O)=NCN	NCNC(=O)CC(N)=O	-25.4	-26.0	>99
N=C(O)CC(=O)NCN	NCNC(=O)CC(N)=O	-12.2	-12.6	>99
OC(O)=CNc1cccc(Br)c1	O=C(O)CNc1cccc(Br)c1	-21.7	-21.9	>99
OC(O)C=Nc1cccc(Br)c1	O=C(O)CNc1cccc(Br)c1	-22.4	-22.3	>99
C=CC=CC(C)=O	C=CC=CC(=C)O	9.9	10.5	<1
O=CN(CC=C(O)O)Cc1ccc(Cl)cc1	O=CN(CCC(=O)O)Cc1ccc(Cl)cc1	-18.9	-19.9	>99